Computed bond lengths and angles of C=C(CO/C=C/Cc1ccccc1)C1CCC1 (gas phase, atoms numbered as in the SMILES, hydrogens last)

bond	length (Å)
C1=C2	1.334
C2-C3	1.497
C3-O4	1.422
O4-C5	1.355
C5=C6	1.336
C6-C7	1.500
C7-C8	1.512
C8:C9	1.393
C9:C10	1.392
C10:C11	1.389
C11:C12	1.392
C12:C13	1.389
C2-C14	1.492
C14-C15	1.551
C15-C16	1.544
C16-C17	1.545
C13:C8	1.395
C17-C14	1.542

angle	value (degrees)
C1-C2-C3	120.7
C1-C2-C14	123.8
C3-C2-C14	115.5
C2-C3-O4	108.4
C3-O4-C5	115.7
O4-C5-C6	128.1
C5-C6-C7	121.5
C6-C7-C8	113.2
C7-C8-C9	120.8
C7-C8-C13	120.6
C9-C8-C13	118.6
C8-C9-C10	120.9
C9-C10-C11	120.1
C10-C11-C12	119.5